Bond dissociation enthalpies (computed, gas phase, 298.15 K, from a machine-learned potential, ±2 kJ/mol):

CCN1CC(OC)CC1=O:

bond: radicals formed; bond dissociation enthalpy (kJ/mol)
- C-C: [CH3] + [CH2]N1CC(OC)CC1=O; 346
- C-N: [CH2]C + COC1C[N]C(=O)C1; 396
- C-O: CCN1C[CH]CC1=O + C[O]; 355
- C-O: CCN1CC([O])CC1=O + [CH3]; 352
- C-H: [CH2]CN1CC(OC)CC1=O + [H]; 428
- C-H: C[CH]N1CC(OC)CC1=O + [H]; 388
- C-H: CCN1[CH]C(OC)CC1=O + [H]; 384
- C-H: CCN1C[C](OC)CC1=O + [H]; 398
- C-H: [CH2]OC1CC(=O)N(CC)C1 + [H]; 402
- C-H: CCN1CC(OC)[CH]C1=O + [H]; 406

CCN1CC(c2ccccc2)CC1=O:

- C-C: [CH3] + [CH2]N1CC(c2ccccc2)CC1=O; 346
- C-N: [CH2]C + O=C1CC(c2ccccc2)C[N]1; 395
- C-C: CCN1C[CH]CC1=O + [c]1ccccc1; 421
- C-H: [CH2]CN1CC(c2ccccc2)CC1=O + [H]; 427
- C-H: C[CH]N1CC(c2ccccc2)CC1=O + [H]; 388
- C-H: CCN1[CH]C(c2ccccc2)CC1=O + [H]; 385
- C-H: CCN1C[C](c2ccccc2)CC1=O + [H]; 354
- C-H: CCN1CC(c2[c]cccc2)CC1=O + [H]; 468
- C-H: CCN1CC(c2c[c]ccc2)CC1=O + [H]; 471
- C-H: CCN1CC(c2cc[c]cc2)CC1=O + [H]; 473
- C-H: CCN1CC(c2ccccc2)[CH]C1=O + [H]; 399

CCN1CCCC1=O:

- C-C: [CH3] + [CH2]N1CCCC1=O; 345
- C-N: [CH2]C + O=C1CCC[N]1; 395
- C-H: [CH2]CN1CCCC1=O + [H]; 427
- C-H: C[CH]N1CCCC1=O + [H]; 388
- C-H: CCN1[CH]CCC1=O + [H]; 386
- C-H: CCN1C[CH]CC1=O + [H]; 410
- C-H: CCN1CC[CH]C1=O + [H]; 398

CN(C)C1CC(=O)N(C#N)C1:

- C-N: [CH3] + C[N]C1CC(=O)N(C#N)C1; 332
- C-N: C[N]C + N#CN1C[CH]CC1=O; 330
- C-N: CN(C)C1C[N]C(=O)C1 + [C]#N; 487
- C-H: [CH2]N(C)C1CC(=O)N(C#N)C1 + [H]; 391
- C-H: CN(C)[C]1CC(=O)N(C#N)C1 + [H]; 380
- C-H: CN(C)C1[CH]C(=O)N(C#N)C1 + [H]; 403
- C-H: CN(C)C1[CH]N(C#N)C(=O)C1 + [H]; 402

CN(C)C1CC(=O)N(C=O)C1:

- C-N: [CH3] + C[N]C1CC(=O)N(C=O)C1; 332
- C-N: C[N]C + O=CN1C[CH]CC1=O; 329
- C-N: CN(C)C1C[N]C(=O)C1 + [CH]=O; 423
- C-H: [CH2]N(C)C1CC(=O)N(C=O)C1 + [H]; 391
- C-H: CN(C)[C]1CC(=O)N(C=O)C1 + [H]; 380
- C-H: CN(C)C1[CH]C(=O)N(C=O)C1 + [H]; 403
- C-H: CN(C)C1CC(=O)N([C]=O)C1 + [H]; 407
- C-H: CN(C)C1[CH]N(C=O)C(=O)C1 + [H]; 399

CN(C)C1CC(=O)N(Cc2ccccc2)C1:

- C-N: [CH3] + C[N]C1CC(=O)N(Cc2ccccc2)C1; 330
- C-N: C[N]C + O=C1C[CH]CN1Cc1ccccc1; 329
- C-N: CN(C)C1C[N]C(=O)C1 + [CH2]c1ccccc1; 350
- C-C: [CH2]N1CC(N(C)C)CC1=O + [c]1ccccc1; 403
- C-H: [CH2]N(C)C1CC(=O)N(Cc2ccccc2)C1 + [H]; 391
- C-H: CN(C)[C]1CC(=O)N(Cc2ccccc2)C1 + [H]; 382
- C-H: CN(C)C1[CH]C(=O)N(Cc2ccccc2)C1 + [H]; 405
- C-H: CN(C)C1CC(=O)N([CH]c2ccccc2)C1 + [H]; 364
- C-H: CN(C)C1CC(=O)N(Cc2[c]cccc2)C1 + [H]; 472
- C-H: CN(C)C1CC(=O)N(Cc2c[c]ccc2)C1 + [H]; 471
- C-H: CN(C)C1CC(=O)N(Cc2cc[c]cc2)C1 + [H]; 472
- C-H: CN(C)C1[CH]N(Cc2ccccc2)C(=O)C1 + [H]; 387

CN(C)C1CC(=O)N(F)C1:

- C-N: [CH3] + C[N]C1CC(=O)N(F)C1; 331
- C-N: C[N]C + O=C1C[CH]CN1F; 332
- F-N: CN(C)C1C[N]C(=O)C1 + [F]; 293
- C-H: [CH2]N(C)C1CC(=O)N(F)C1 + [H]; 392
- C-H: CN(C)[C]1CC(=O)N(F)C1 + [H]; 384
- C-H: CN(C)C1[CH]C(=O)N(F)C1 + [H]; 404
- C-H: CN(C)C1[CH]N(F)C(=O)C1 + [H]; 403

CN(C)C1CC(=O)N(N(C)C)C1:

- C-N: [CH3] + C[N]C1CC(=O)N(N(C)C)C1; 331
- C-N: C[N]C + CN(C)N1C[CH]CC1=O; 329
- N-N: CN(C)C1C[N]C(=O)C1 + C[N]C; 292
- C-N: C[N]N1CC(N(C)C)CC1=O + [CH3]; 281
- C-H: [CH2]N(C)C1CC(=O)N(N(C)C)C1 + [H]; 389
- C-H: CN(C)[C]1CC(=O)N(N(C)C)C1 + [H]; 382
- C-H: CN(C)C1[CH]C(=O)N(N(C)C)C1 + [H]; 406
- C-H: [CH2]N(C)N1CC(N(C)C)CC1=O + [H]; 400
- C-H: CN(C)C1[CH]N(N(C)C)C(=O)C1 + [H]; 391